Computed bond dissociation enthalpy by substituent (isolated molecules, 298.15 K, ±0.02 eV)

substituent,molecule,product,bond dissociation enthalpy (eV)
vinyl,C=CCC(C)CC=O,C=CCC(C)C[C]=O + [H],3.848
acetyl,CC(=O)CC(C)CC=O,CC(=O)CC(C)C[C]=O + [H],3.852
H,CC(C)CC=O,CC(C)C[C]=O + [H],3.859
ethyl,CCCC(C)CC=O,CCCC(C)C[C]=O + [H],3.859
4-methoxyphenyl,COc1ccc(CC(C)CC=O)cc1,COc1ccc(CC(C)C[C]=O)cc1 + [H],3.861
isopropenyl,C=C(C)CC(C)CC=O,C=C(C)CC(C)C[C]=O + [H],3.864
formyl,CC(CC=O)CC=O,CC(C[C]=O)CC=O + [H],3.880
methylthio,CSCC(C)CC=O,CSCC(C)C[C]=O + [H],3.888
acetamido,CC(=O)NCC(C)CC=O,CC(=O)NCC(C)C[C]=O + [H],3.891
cyano,CC(CC#N)CC=O,CC(C[C]=O)CC#N + [H],3.903
methylsulfonyl,CC(CC=O)CS(C)(=O)=O,CC(C[C]=O)CS(C)(=O)=O + [H],3.909
nitro,CC(CC=O)C[N+](=O)[O-],CC(C[C]=O)C[N+](=O)[O-] + [H],3.910

substituent,molecule,product,bond dissociation enthalpy (eV)
isopropyl,CC(C)c1ccc2cccc(C(C)C)c2c1,CC(C)c1ccc2c[c]cc(C(C)C)c2c1 + [H],4.878
aminomethyl,CC(C)c1ccc2cccc(CN)c2c1,CC(C)c1ccc2c[c]cc(CN)c2c1 + [H],4.884
methyl,Cc1cccc2ccc(C(C)C)cc12,Cc1c[c]cc2ccc(C(C)C)cc12 + [H],4.884
methylthio,CSc1cccc2ccc(C(C)C)cc12,CSc1c[c]cc2ccc(C(C)C)cc12 + [H],4.888
hydroxymethyl,CC(C)c1ccc2cccc(CO)c2c1,CC(C)c1ccc2c[c]cc(CO)c2c1 + [H],4.893
mercapto,CC(C)c1ccc2cccc(S)c2c1,CC(C)c1ccc2c[c]cc(S)c2c1 + [H],4.895
chloro,CC(C)c1ccc2cccc(Cl)c2c1,CC(C)c1ccc2c[c]cc(Cl)c2c1 + [H],4.903
fluoro,CC(C)c1ccc2cccc(F)c2c1,CC(C)c1ccc2c[c]cc(F)c2c1 + [H],4.904
acetoxy,CC(=O)Oc1cccc2ccc(C(C)C)cc12,CC(=O)Oc1c[c]cc2ccc(C(C)C)cc12 + [H],4.905
formyl,CC(C)c1ccc2cccc(C=O)c2c1,CC(C)c1ccc2c[c]cc(C=O)c2c1 + [H],4.913
methylsulfonyl,CC(C)c1ccc2cccc(S(C)(=O)=O)c2c1,CC(C)c1ccc2c[c]cc(S(C)(=O)=O)c2c1 + [H],4.918
nitro,CC(C)c1ccc2cccc([N+](=O)[O-])c2c1,CC(C)c1ccc2c[c]cc([N+](=O)[O-])c2c1 + [H],4.934

substituent,molecule,product,bond dissociation enthalpy (eV)
2-thienyl,C=CCCC(=S)c1cccs1,[CH2]CC=C + S=[C]c1cccs1,3.594
4-chlorophenyl,C=CCCC(=S)c1ccc(Cl)cc1,[CH2]CC=C + S=[C]c1ccc(Cl)cc1,3.596
cyano,C=CCCC(=S)C#N,[CH2]CC=C + N#C[C]=S,3.605
2-hydroxyethyl,C=CCCC(=S)CCO,[CH2]CC=C + OCC[C]=S,3.672
H,C=CCCC=S,[CH2]CC=C + [CH]=S,3.683
amino,C=CCCC(N)=S,[CH2]CC=C + N[C]=S,3.704
carbamoyl,C=CCCC(=S)C(N)=O,[CH2]CC=C + NC(=O)[C]=S,3.784